Computed conformers (isolated molecules, atoms numbered as in the SMILES, hydrogens last, from a machine-learned potential, ±0.1 kcal/mol)

**O=C(c1ccccc1)[C@H]1CCCC[C@H]2NCCC[C@H]21**

conformer: shape | relative energy (kcal/mol)
- 1: O1-C2-C3-C4 -3°; O1-C2-C9-C10 -24°; C13 on C14 axial; C9 on C19 equatorial | 0.00
- 2: O1-C2-C3-C4 167°; O1-C2-C9-C10 -19°; C13 on C14 axial; C9 on C19 equatorial | 0.58
- 3: O1-C2-C3-C4 -170°; O1-C2-C9-C10 -115°; C13 on C14 axial; C9 on C19 equatorial | 0.66
- 4: O1-C2-C3-C4 -34°; O1-C2-C9-C10 -33°; C13 on C14 equatorial; C9 on C19 axial | 1.10
- 5: O1-C2-C3-C4 179°; O1-C2-C9-C10 -25°; C13 on C14 axial; C9 on C19 equatorial | 1.78

**O=C(c1ccccc1)[C@H]1CCCC[C@H]2NCCC[C@@H]21**

- 1: O1-C2-C3-C4 -165°; O1-C2-C9-C10 -106°; C13 on C14 equatorial; C9 on C19 equatorial | 0.00
- 2: O1-C2-C3-C4 174°; O1-C2-C9-C10 -92°; C13 on C14 equatorial; C9 on C19 equatorial | 0.40
- 3: O1-C2-C3-C4 -12°; O1-C2-C9-C10 -80°; C13 on C14 equatorial; C9 on C19 equatorial | 0.85
- 4: O1-C2-C3-C4 -5°; O1-C2-C9-C10 -95° | 1.53

**O=C(c1ccccc1)[C@H]1CCCC[C@@H]2NCCC[C@H]21**

- 1: O1-C2-C3-C4 16°; O1-C2-C9-C10 -112°; C13 on C14 equatorial; C9 on C19 equatorial | 0.00
- 2: O1-C2-C3-C4 -12°; O1-C2-C9-C10 -17°; C13 on C14 equatorial; C9 on C19 equatorial | 2.46
- 3: O1-C2-C3-C4 -160°; O1-C2-C9-C10 -115°; C13 on C14 equatorial; C9 on C19 equatorial | 2.52
- 4: O1-C2-C3-C4 -157°; O1-C2-C9-C10 -119°; C13 on C14 equatorial; C9 on C19 equatorial | 2.54

**O=C(c1ccccc1)[C@H]1CCCC[C@@H]2NCCC[C@@H]21**

- 1: O1-C2-C3-C4 -179°; O1-C2-C9-C10 -103°; C13 on C14 axial; C9 on C19 equatorial | 0.00
- 2: O1-C2-C3-C4 -9°; O1-C2-C9-C10 -54°; C13 on C14 axial; C9 on C19 equatorial | 1.37
- 3: O1-C2-C3-C4 170°; O1-C2-C9-C10 125°; C13 on C14 axial; C9 on C19 equatorial | 2.15
- 4: O1-C2-C3-C4 161°; O1-C2-C9-C10 -58°; C13 on C14 equatorial; C9 on C19 axial | 2.48
- 5: O1-C2-C3-C4 -8°; O1-C2-C9-C10 -92° | 5.19

**C[Si](C)(C)[C@]1(OCOC(=O)c2ccccc2)CCON1**

- 1: C1-Si2-C5-O6 -62°; Si2-C5-O6-C7 169°; C5-O6-C7-O8 159°; O6-C7-O8-C9 -82°; C7-O8-C9-O10 -5° | 0.00
- 2: C1-Si2-C5-O6 -55°; Si2-C5-O6-C7 95°; C5-O6-C7-O8 86°; O6-C7-O8-C9 -135°; C7-O8-C9-O10 -12° | 0.26
- 3: C1-Si2-C5-O6 -69°; Si2-C5-O6-C7 85°; C5-O6-C7-O8 -166°; O6-C7-O8-C9 78°; C7-O8-C9-O10 5° | 0.34
- 4: C1-Si2-C5-O6 164°; Si2-C5-O6-C7 44°; C5-O6-C7-O8 70°; O6-C7-O8-C9 -170°; C7-O8-C9-O10 -1° | 0.81

**O=C(/C=C/Cc1ccccc1)OCCl**

- 1: O1-C2-C3-C4 175°; C3-C4-C5-C6 -122°; C4-C5-C6-C7 69°; O1-C2-O12-C13 -5°; C2-O12-C13-Cl14 -85° | 0.00
- 2: O1-C2-C3-C4 -176°; C3-C4-C5-C6 -119°; C4-C5-C6-C7 47°; O1-C2-O12-C13 4°; C2-O12-C13-Cl14 86° | 0.06
- 3: O1-C2-C3-C4 0°; C3-C4-C5-C6 0°; C4-C5-C6-C7 89°; O1-C2-O12-C13 0°; C2-O12-C13-Cl14 -179° | 0.74
- 4: O1-C2-C3-C4 -179°; C3-C4-C5-C6 1°; C4-C5-C6-C7 88°; O1-C2-O12-C13 0°; C2-O12-C13-Cl14 -179° | 1.16
- 5: O1-C2-C3-C4 1°; C3-C4-C5-C6 -118°; C4-C5-C6-C7 -95°; O1-C2-O12-C13 0°; C2-O12-C13-Cl14 -179° | 1.33